**Computed interaction energies (isolated molecules, molecules kept rigid in the shapes that they have in contact, zero with the same shapes far apart, ±0.1 kcal/mol)**

**CC#CC(Cl)Cl and Cl, Cl···Cl**

distance (Å)	interaction energy (kcal/mol)
3.52	-2.8
3.72	-3.8
3.92	-4.0
4.12	-3.9
4.32	-3.5
4.62	-2.9
4.92	-2.3
5.42	-1.5
5.92	-0.9
6.92	-0.2
7.92	0.0
9.92	0.1

**F[C@@H]1C=N1 and Fc1ccccc1, C···C**

distance (Å)	interaction energy (kcal/mol)
2.86	-2.0
3.06	-3.5
3.26	-3.9
3.46	-3.7
3.66	-3.2
3.96	-2.5
4.26	-1.9
4.76	-1.1
5.26	-0.7
6.26	-0.2
7.26	-0.1
9.26	0.0

**FC(F)C1CC1 and CS, C···S**

distance (Å)	interaction energy (kcal/mol)
3.27	-1.4
3.47	-2.7
3.67	-3.0
3.87	-2.9
4.07	-2.5
4.37	-2.0
4.67	-1.5
5.17	-1.0
5.67	-0.6
6.67	-0.3
7.67	-0.2
9.67	-0.1